Computed positions (bohr), molecules relaxed and distorted. Atoms in the order of the SMILES, hydrogens last

COC(=O)[C@@H](O)/C=C/c1ccc(N)cc1

0.0232 hartree higher:
28
positions
C -0.085 -8.273 4.224
O 0.643 -6.816 1.991
C -1.140 -6.426 0.247
O -3.322 -7.234 0.467
C -0.241 -4.877 -2.045
O -2.134 -4.879 -3.841
C 0.491 -2.361 -1.096
C -0.664 -0.231 -1.938
C -0.123 2.391 -1.184
C -1.372 4.422 -2.349
C -0.781 6.817 -1.722
C 0.923 7.504 0.090
N 1.407 10.011 0.847
C 2.245 5.455 1.362
C 1.706 3.080 0.801
H -1.624 -7.227 5.227
H 1.584 -8.314 5.394
H -0.743 -10.087 3.599
H 1.464 -5.877 -2.774
H -3.634 -5.779 -3.152
H 2.038 -2.258 0.173
H -2.177 -0.412 -3.234
H -2.719 3.975 -3.787
H -1.857 8.400 -2.697
H 0.981 11.283 -0.561
H 3.133 10.293 1.522
H 3.524 5.906 2.775
H 2.674 1.527 1.699

Relaxed:
28
positions
C -0.129 -8.195 4.177
O 0.649 -6.813 1.977
C -1.163 -6.453 0.272
O -3.298 -7.233 0.464
C -0.260 -4.918 -1.979
O -2.153 -4.899 -3.826
C 0.484 -2.309 -1.107
C -0.687 -0.218 -1.897
C -0.088 2.382 -1.157
C -1.340 4.375 -2.350
C -0.838 6.876 -1.745
C 0.954 7.468 0.092
N 1.398 9.972 0.795
C 2.211 5.487 1.312
C 1.694 2.999 0.696
H -1.653 -7.204 5.131
H 1.532 -8.301 5.372
H -0.767 -10.072 3.643
H 1.419 -5.871 -2.728
H -3.620 -5.667 -3.058
H 2.055 -2.246 0.204
H -2.214 -0.443 -3.244
H -2.733 3.954 -3.787
H -1.845 8.382 -2.697
H 0.999 11.243 -0.559
H 3.120 10.277 1.542
H 3.588 5.915 2.763
H 2.694 1.516 1.687

CC(=O)O/C=C/N(C)CF

0.0320 hartree higher:
20
positions
C -4.865 0.990 5.665
C -4.275 0.574 2.928
O -5.730 0.332 1.234
O -1.784 0.506 2.802
C -0.814 0.316 0.146
C 1.714 0.284 -0.111
N 2.982 0.229 -2.491
C 1.320 -0.668 -4.521
C 5.433 -0.685 -2.356
F 5.420 -3.261 -1.916
H -4.189 -0.667 6.771
H -6.963 1.043 5.807
H -4.134 2.689 6.531
H -2.229 -0.082 -1.235
H 2.863 0.854 1.579
H 2.604 -0.465 -6.144
H -0.178 0.859 -4.961
H 0.538 -2.384 -4.264
H 6.476 0.307 -0.795
H 6.294 -0.368 -4.135

Relaxed:
20
positions
C -4.976 0.909 5.672
C -4.281 0.582 2.950
O -5.739 0.330 1.226
O -1.736 0.588 2.671
C -0.823 0.221 0.238
C 1.665 0.400 -0.110
N 2.880 0.212 -2.438
C 1.342 -0.502 -4.590
C 5.366 -0.717 -2.397
F 5.474 -3.340 -1.998
H -4.294 -0.704 6.751
H -7.012 1.049 5.836
H -4.076 2.592 6.431
H -2.229 -0.163 -1.181
H 2.889 0.781 1.482
H 2.527 -0.536 -6.268
H -0.147 0.892 -4.861
H 0.476 -2.361 -4.343
H 6.418 0.147 -0.858
H 6.274 -0.379 -4.208

N=C(CCl)OCC1CC1

0.0106 hartree higher:
19
positions
N 0.363 0.077 4.903
C -0.004 -1.720 3.295
C -0.115 -4.550 3.615
Cl 0.379 -5.373 6.810
O -0.488 -1.260 0.749
C -0.515 1.439 0.029
C -1.057 1.489 -2.669
C 1.033 1.125 -4.466
C -0.059 3.807 -4.117
H 0.605 -0.743 6.576
H 1.379 -5.414 2.456
H -1.938 -5.258 3.015
H -1.947 2.428 1.225
H 1.376 2.222 0.452
H -2.860 0.857 -3.233
H 0.683 0.243 -6.292
H 2.918 0.744 -3.699
H -1.180 4.536 -5.547
H 1.149 5.103 -3.169

Relaxed:
19
positions
N 0.355 0.065 4.844
C -0.037 -1.673 3.254
C -0.102 -4.499 3.631
Cl 0.411 -5.395 6.814
O -0.480 -1.215 0.798
C -0.481 1.406 0.081
C -1.031 1.544 -2.678
C 1.090 1.168 -4.520
C 0.002 3.760 -4.123
H 0.645 -0.698 6.580
H 1.358 -5.374 2.482
H -1.927 -5.230 3.049
H -1.889 2.396 1.212
H 1.365 2.217 0.517
H -2.872 0.862 -3.237
H 0.678 0.212 -6.273
H 2.939 0.787 -3.745
H -1.156 4.556 -5.597
H 1.131 5.114 -3.091